## Conformers (computed, gas phase, atoms numbered as in the SMILES, hydrogens last, ±0.004 eV)

### CC(=O)/C=C(/O)B(O)O

| conformer | shape | energy above the lowest (eV) |
| --- | --- | --- |
| 1 | C1-C2-C4-C5 180°; C4-C5-O6-H14 180°; C4-C5-B7-O8 0°; C5-B7-O8-H15 0°; C5-B7-O9-H16 -180°; hydrogen bond O6-H···O9 2.02 Å; hydrogen bond O8-H···O3 1.63 Å | 0.000 |
| 2 | C1-C2-C4-C5 -179°; C4-C5-O6-H14 0°; C4-C5-B7-O8 -1°; C5-B7-O8-H15 0°; C5-B7-O9-H16 -180°; hydrogen bond O8-H···O3 1.64 Å | 0.240 |
| 3 | C1-C2-C4-C5 -176°; C4-C5-O6-H14 -1°; C4-C5-B7-O8 -98°; C5-B7-O8-H15 16°; C5-B7-O9-H16 177° | 0.440 |
| 4 | C1-C2-C4-C5 -52°; C4-C5-O6-H14 177°; C4-C5-B7-O8 179°; C5-B7-O8-H15 176°; C5-B7-O9-H16 -178°; hydrogen bond O6-H···O8 2.10 Å | 0.751 |

16
CC(=O)/C=C(/O)B(O)O conformer 1, 0.000 eV
C -2.240 1.260 -1.150
C -1.213 0.283 -0.643
O -1.394 -0.921 -0.812
C -0.059 0.881 0.019
C 1.000 0.231 0.560
O 1.950 1.013 1.125
B 1.315 -1.328 0.642
O 0.557 -2.316 0.166
O 2.502 -1.571 1.281
H -3.084 0.722 -1.569
H -1.792 1.898 -1.912
H -2.573 1.909 -0.340
H -0.053 1.962 0.083
H 2.638 0.432 1.471
H -0.255 -1.948 -0.256
H 2.703 -2.507 1.336

16
CC(=O)/C=C(/O)B(O)O conformer 2, 0.240 eV
C 2.625 0.551 -0.493
C 1.322 0.151 0.148
O 1.310 -0.201 1.324
C 0.154 0.223 -0.728
C -1.143 -0.056 -0.441
O -2.076 0.078 -1.411
B -1.809 -0.542 0.932
O -1.119 -0.766 2.058
O -3.155 -0.716 0.883
H 3.431 0.459 0.227
H 2.561 1.579 -0.850
H 2.824 -0.082 -1.358
H 0.378 0.546 -1.742
H -1.655 0.376 -2.224
H -0.159 -0.597 1.939
H -3.489 -1.004 1.735

16
CC(=O)/C=C(/O)B(O)O conformer 3, 0.440 eV
C -1.557 -1.781 1.160
C -0.525 -0.814 0.654
O 0.595 -0.758 1.145
C -0.888 0.063 -0.459
C 0.091 0.855 -0.935
O -0.072 1.728 -1.955
B 1.570 0.838 -0.328
O 1.991 1.754 0.592
O 2.482 0.066 -0.969
H -1.188 -2.285 2.047
H -1.774 -2.515 0.384
H -2.488 -1.259 1.383
H -1.891 0.045 -0.870
H -0.975 1.676 -2.285
H 1.278 2.236 1.010
H 3.352 0.151 -0.575

16
CC(=O)/C=C(/O)B(O)O conformer 4, 0.751 eV
C -2.106 -0.559 -0.133
C -0.991 -1.518 0.209
O -1.104 -2.701 -0.050
C 0.183 -1.063 0.996
C 0.981 -0.007 0.753
O 2.017 0.195 1.628
B 0.976 0.948 -0.493
O 1.909 1.946 -0.425
O 0.146 0.725 -1.541
H -2.453 -0.753 -1.144
H -2.926 -0.776 0.554
H -1.827 0.483 -0.022
H 0.455 -1.721 1.813
H 2.528 0.948 1.318
H 1.987 2.518 -1.189
H 0.224 1.335 -2.275

### CC(=O)/C=C(\O)B(O)O

| conformer | shape | energy above the lowest (eV) |
| --- | --- | --- |
| 1 | C1-C2-C4-C5 180°; C4-C5-O6-H14 0°; C4-C5-B7-O8 0°; C5-B7-O8-H15 -180°; C5-B7-O9-H16 0°; hydrogen bond O6-H···O3 1.68 Å | 0.000 |
| 2 | C1-C2-C4-C5 180°; C4-C5-O6-H14 0°; C4-C5-B7-O8 -1°; C5-B7-O8-H15 180°; C5-B7-O9-H16 180°; hydrogen bond O6-H···O3 1.70 Å | 0.281 |
| 3 | C1-C2-C4-C5 -1°; C4-C5-O6-H14 -180°; C4-C5-B7-O8 0°; C5-B7-O8-H15 0°; C5-B7-O9-H16 -180°; hydrogen bond O6-H···O9 2.11 Å | 0.417 |
| 4 | C1-C2-C4-C5 0°; C4-C5-O6-H14 -180°; C4-C5-B7-O8 -180°; C5-B7-O8-H15 180°; C5-B7-O9-H16 -180°; hydrogen bond O6-H···O8 2.14 Å | 0.553 |
| 5 | C1-C2-C4-C5 -179°; C4-C5-O6-H14 -180°; C4-C5-B7-O8 0°; C5-B7-O8-H15 -180°; C5-B7-O9-H16 -180°; hydrogen bond O6-H···O9 2.15 Å | 0.685 |

16
CC(=O)/C=C(\O)B(O)O conformer 1, 0.000 eV
C -0.936 0.889 -2.583
C -0.710 0.993 -1.103
O -1.097 1.986 -0.477
C -0.032 -0.104 -0.433
C 0.207 -0.077 0.903
O -0.167 0.952 1.681
B 0.944 -1.219 1.704
O 1.385 -2.313 1.038
O 1.126 -1.089 3.040
H -1.334 1.823 -2.965
H -0.005 0.639 -3.090
H -1.641 0.081 -2.783
H 0.299 -0.961 -0.999
H -0.612 1.603 1.086
H 1.816 -2.941 1.621
H 0.757 -0.260 3.359

16
CC(=O)/C=C(\O)B(O)O conformer 2, 0.281 eV
C -0.408 -0.189 -2.875
C -0.516 -0.716 -1.472
O -1.046 -1.811 -1.255
C 0.011 0.098 -0.393
C -0.055 -0.306 0.906
O -0.604 -1.467 1.268
B 0.519 0.577 2.082
O 1.112 1.753 1.729
O 0.382 0.107 3.346
H -1.006 0.718 -2.969
H -0.763 -0.936 -3.578
H 0.624 0.078 -3.098
H 0.470 1.049 -0.616
H -0.912 -1.896 0.435
H 1.451 2.277 2.455
H 0.743 0.664 4.036

16
CC(=O)/C=C(\O)B(O)O conformer 3, 0.417 eV
C 0.763 2.414 -0.543
C 1.500 1.113 -0.689
O 2.642 1.075 -1.114
C 0.845 -0.158 -0.315
C -0.388 -0.372 0.185
O -1.249 0.655 0.420
B -0.928 -1.807 0.541
O -0.252 -2.971 0.395
O -2.196 -1.819 1.036
H -0.155 2.396 -1.128
H 1.411 3.220 -0.874
H 0.466 2.564 0.494
H 1.481 -1.018 -0.478
H -2.061 0.275 0.774
H 0.633 -2.870 0.044
H -2.513 -2.697 1.254

16
CC(=O)/C=C(\O)B(O)O conformer 4, 0.553 eV
C -1.857 0.395 1.859
C -1.512 1.250 0.670
O -2.115 2.286 0.444
C -0.429 0.843 -0.248
C 0.357 -0.250 -0.202
O 0.234 -1.190 0.781
B 1.465 -0.514 -1.279
O 2.169 -1.671 -1.087
O 1.652 0.373 -2.286
H -0.984 0.268 2.498
H -2.148 -0.602 1.533
H -2.665 0.868 2.407
H -0.256 1.528 -1.066
H 0.893 -1.870 0.615
H 2.855 -1.872 -1.724
H 2.341 0.159 -2.915